Computed enthalpies of isomers (isolated molecules, 298.15 K)

C15H26N4OS (±0.3 kcal/mol):

isomer: ΔH relative to the lowest isomer listed (kcal/mol)
C=C[C@H]1[C@H](S)[C@@H](N(C)C)[C@H]2[C@@H](CCN[C@H]2C#N)NC[C@@H]1O: 0.0
C=C[C@H]1[C@H](S)[C@@H](N(C)C)[C@@H]2[C@@H](C#N)NCC[C@H]2NC[C@@H]1O: 4.6
C=C[C@H]1[C@H](S)[C@H](N(C)C)[C@H]2[C@@H](CCN[C@H]2C#N)NC[C@@H]1O: 3.5
C=C[C@H]1[C@H](S)[C@@H](N(C)C)[C@@H]2[C@@H](C#N)NCC[C@H]2NC[C@H]1O: 3.0

C9H15NO3 (±0.6 kcal/mol):

CC(=O)O/N=C(\C(C)C)[C@H]1C[C@H]1O: 87.9
COC(=O)[C@H]1N[C@@H]2CCCC[C@@H]2O1: 41.4
CC(=O)N[C@]1(O)C[C@@H]2COCC[C@@H]21: 47.2
O=C(O)[C@H]1OCN[C@H]2CCCC[C@@H]21: 29.4
O=C[C@H]1COCCC[C@@H]1C/C=N\O: 94.6
CC(=O)[C@]1([N+](=O)[O-])CCCC[C@@H]1C: 91.8
C[C@H]1CC[C@H](C(N)=O)[C@@H](C(=O)O)C1: 0.0
CC(C)(C)NC(=O)[C@H]1C[C@@H]1C(=O)O: 24.3

C9H11NO2 (±0.5 kcal/mol):

COC/C=C/C=N/c1ccco1: 0.0
O=[N+]([O-])/C=C/C=C/C=C/C1CC1: 62.1
C=CC/C=C/C=C/C=C/[N+](=O)[O-]: 56.5

C10H16F2O2S (±0.2 kcal/mol):

OCC[C@]12CCCC[C@@H]1O[C@H](C(F)F)S2: 1.6
OCC[C@]12CCCC[C@H]1O[C@@H](C(F)F)S2: 1.6
OCC[C@]12CCCC[C@@H]1O[C@@H](C(F)F)S2: 2.0
OCC[C@]12CCCC[C@H]1O[C@H](C(F)F)S2: 0.0

C12H22N2O4 (±0.3 kcal/mol):

CN[C@H](C/C=N/O)O[C@H]1C[C@H]2[C@@H]1COC[C@H]2OC: 0.0
CN[C@H](C/C=N/O)O[C@@H]1C[C@@H]2[C@@H]1COC[C@@H]2OC: 6.8
CN[C@H](C/C=N\O)O[C@H]1C[C@H]2[C@H]1COC[C@H]2OC: 7.3
CN[C@H](C/C=N/O)O[C@H]1C[C@@H]2[C@@H]1COC[C@@H]2OC: 6.0

C9H7F3O4 (±0.3 kcal/mol):

O=C(/C=C/OC(F)(F)F)OCc1ccco1: 0.0
O=C(/C=C\OC(F)(F)F)OCc1ccco1: 3.1

C11H15N (±0.2 kcal/mol):

CC[C@H]1N[C@H]1Cc1ccccc1: 0.6
CC[C@H]1N[C@@H]1Cc1ccccc1: 0.0

C15H24N2O3 (±0.3 kcal/mol):

c1cc(CCOCO[C@H]2CO[C@H]3CCCC[C@@H]3C2)[nH]n1: 7.2
c1cc(CCOCO[C@H]2CO[C@@H]3CCCC[C@@H]3C2)[nH]n1: 8.9
c1cc(CCOCO[C@H]2CO[C@H]3CCCC[C@H]3C2)[nH]n1: 7.5
c1cc(CCOCO[C@H]2CO[C@@H]3CCCC[C@H]3C2)[nH]n1: 0.0